Computed electron affinities of radicals (gas phase, 298.15 K, machine-learned potential, ±0.5 kcal/mol)

radical,anion,electron affinity (kcal/mol)
N#C[CH]C=C=CS,N#C[CH-]C=C=CS,49.3
N#CCC=C=C[S],N#CCC=C=C[S-],61.0
CN(C)C(=O)[CH]c1ccc(N)cc1,CN(C)C(=O)[CH-]c1ccc(N)cc1,36.8
CN(C)C(=O)Cc1ccc([NH])cc1,CN(C)C(=O)Cc1ccc([NH-])cc1,41.6
[C]#CCNC(=O)OCC(C)C,[C-]#CCNC(=O)OCC(C)C,76.9
C#CC[N]C(=O)OCC(C)C,C#CC[N-]C(=O)OCC(C)C,68.0
C=CC[N]c1cccc(CO)c1,C=CC[N-]c1cccc(CO)c1,44.7
C=CCNc1cccc(C[O])c1,C=CCNc1cccc(C[O-])c1,48.8
CN(C)N1CCC(Cc2ccccc2)[CH]C1=O,CN(C)N1CCC(Cc2ccccc2)[CH-]C1=O,38.4
[CH2]S(=O)(=O)CCCC#N,[CH2-]S(=O)(=O)CCCC#N,60.6
CS(=O)(=O)[CH]CCC#N,CS(=O)(=O)[CH-]CCC#N,57.9
CS(=O)(=O)CC[CH]C#N,CS(=O)(=O)CC[CH-]C#N,47.9
O=C([CH]Cl)CC(F)(F)F,O=C([CH-]Cl)CC(F)(F)F,55.7
O=C([CH]C(F)(F)F)CCl,O=C([CH-]C(F)(F)F)CCl,70.6